Enthalpies of isomers of C9H9NO4 (computed, isolated molecules, 298.15 K, from a machine-learned potential, ±0.2 kcal/mol)

{"isomer": "Cc1cc(O)cc(C(=O)O)c1/C=N/O", "delta_h_relative_to_the_lowest_isomer_listed_kcal_per_mol": 0.0}
{"isomer": "Cc1cc(O)cc(C(=O)O)c1/C=N\\O", "delta_h_relative_to_the_lowest_isomer_listed_kcal_per_mol": 0.6}